Geometry (computed, gas phase, Å, at the energy minimum)

C=Cc1onc(C#N)c1[C@@H](C)CS(C)(=O)=O, C10H12N2O3S

Rotational constants (GHz): 0.569, 0.449, 0.333

28
C=Cc1onc(C#N)c1[C@@H](C)CS(C)(=O)=O C10H12N2O3S
H -1.97 0.43 3.84
C 0.41 0.11 -1.85
H -0.92 -1.95 -0.02
C -1.08 -2.17 -1.07
H -3.20 1.57 3.05
N 3.54 -1.63 -0.19
H -2.03 -2.66 -1.23
C 0.60 0.99 -0.61
C -1.58 1.00 1.84
O -2.14 0.19 -1.33
C 2.64 -1.27 0.43
C 0.56 0.20 0.66
H 0.46 0.72 -2.76
H -0.27 -2.77 -1.48
H -1.91 1.55 0.97
C 1.89 1.80 -0.73
H 2.01 2.45 0.12
S -1.19 -0.66 -1.99
N 1.15 -1.29 2.29
H -0.24 1.68 -0.59
O -1.37 -1.01 -3.37
H 1.87 2.41 -1.64
O -0.01 -0.64 2.64
C -2.29 1.00 2.97
C -0.36 0.24 1.67
C 1.48 -0.78 1.12
H 2.76 1.14 -0.79
H 1.17 -0.67 -1.94

C[C@@H]1CCC[C@@H](N)CC[C@@H]1S, C9H19NS

Rotational constants (GHz): 1.453, 0.633, 0.503

30
C[C@@H]1CCC[C@@H](N)CC[C@@H]1S C9H19NS
H 0.07 -2.12 0.30
H 3.42 0.69 0.36
H -1.44 -0.72 -2.61
H -1.41 1.53 -1.91
H 1.77 -0.60 1.80
H -1.14 0.23 1.81
C -1.63 -1.08 -0.52
C -0.79 -1.57 0.67
H -0.67 1.58 0.34
S 1.05 1.45 2.81
C -0.50 0.96 -1.71
H 2.37 1.69 2.76
H -0.35 -1.03 2.70
H 0.05 -1.14 -1.84
H -2.97 -2.00 -1.77
H 2.63 2.26 0.51
N -2.36 -2.25 -1.00
C 1.00 0.13 1.54
C 2.61 1.31 -0.02
C 1.26 0.62 0.12
H 2.82 1.52 -1.07
C -0.37 -0.54 1.73
H -1.41 -2.30 1.19
H 0.18 1.15 -2.54
H 0.47 2.51 -0.59
C -0.84 -0.54 -1.72
C 0.11 1.49 -0.42
H 1.31 -0.29 -0.48
H -2.96 -2.63 -0.27
H -2.31 -0.29 -0.16

C[C@@H]1CCC[C@@H](N)CC[C@H]1S, C9H19NS

Rotational constants (GHz): 1.345, 0.674, 0.510

30
C[C@@H]1CCC[C@@H](N)CC[C@H]1S C9H19NS
H -2.26 -0.80 -2.72
H -2.54 -0.99 -0.14
H 2.16 -1.18 -1.84
C 1.54 0.50 0.34
H -0.92 -1.87 -3.13
H -2.11 -2.37 -1.93
H 2.67 0.06 2.59
H -2.04 -0.51 1.97
H 1.48 1.85 -1.37
C -0.46 0.91 1.87
C -1.65 -0.35 -0.11
H -0.92 1.79 1.41
H 1.49 0.44 3.64
C -1.55 -1.52 -2.32
C 0.21 0.19 -1.82
S 1.53 -0.57 -2.85
H -0.52 -1.22 1.52
C -0.71 -0.88 -1.21
C 0.81 1.18 -0.83
H 2.61 0.67 0.27
C 1.06 0.96 1.70
H 1.40 -0.58 0.30
H 1.36 2.01 1.84
N 1.66 0.09 2.71
C -1.16 -0.35 1.35
H -0.09 -1.66 -0.77
H -0.36 0.75 -2.56
H -0.00 1.80 -0.45
H -0.66 1.00 2.94
H -2.01 0.65 -0.38

C[C@@H]1CCC[C@H](N)CC[C@@H]1S, C9H19NS

Rotational constants (GHz): 1.349, 0.718, 0.564

30
C[C@@H]1CCC[C@H](N)CC[C@@H]1S C9H19NS
H 1.89 -0.26 -2.00
C -1.06 1.48 0.68
H -1.61 2.28 1.19
C -0.30 0.70 1.75
H 3.67 -0.21 -0.45
H 3.06 -1.51 0.59
H 3.38 0.08 1.26
S 1.03 -2.38 -1.36
H -1.02 0.26 2.45
H -3.59 0.86 1.17
H 0.28 1.43 2.32
C 1.57 -0.02 0.10
H -0.35 1.99 0.03
H -2.48 1.45 -0.87
C 3.01 -0.44 0.39
N -3.09 0.13 0.69
H 2.34 -2.62 -1.30
C -1.47 -0.41 -1.03
C -2.06 0.71 -0.17
C 0.65 -0.40 1.27
C -0.21 -0.02 -1.82
H -0.30 -0.38 -2.84
H 1.28 -0.67 2.12
H -1.29 -1.27 -0.40
H 0.10 -1.30 1.02
H -2.25 -0.71 -1.74
H -0.13 1.07 -1.89
C 1.12 -0.55 -1.28
H -3.76 -0.37 0.13
H 1.57 1.07 -0.01

C[C@@H]1CCC[C@H](N)CC[C@H]1S, C9H19NS

Rotational constants (GHz): 1.222, 0.752, 0.582

30
C[C@@H]1CCC[C@H](N)CC[C@H]1S C9H19NS
C -0.83 2.39 0.35
H 3.25 -0.97 -1.49
C 1.07 0.41 1.59
C -1.80 0.21 -0.49
H 1.41 0.90 -0.50
H -0.07 0.32 -1.77
H -0.43 -1.94 0.16
H 0.05 2.34 -0.30
C 1.72 0.15 0.23
C 1.53 -1.22 -0.40
C -0.45 0.28 1.74
H -2.29 1.21 1.29
C -0.74 -0.45 -1.38
C 0.08 -1.58 -0.73
H -0.68 0.66 2.74
H -1.26 -0.84 -2.25
H -3.22 -1.63 -1.06
C -1.36 1.02 0.74
S -3.03 -1.01 0.11
H -2.36 0.91 -1.12
H 0.11 -2.43 -1.41
H 1.90 -1.98 0.30
N 2.28 -1.22 -1.66
H 2.80 0.30 0.35
H 2.28 -2.14 -2.07
H -0.74 -0.77 1.77
H -0.55 2.97 1.23
H 1.36 1.42 1.89
H 1.53 -0.26 2.32
H -1.60 2.95 -0.19

CC(C)(C)[C@@H]1CCC[C@H](COc2ccncn2)[C@H](S(N)(=O)=O)C1, C16H27N3O3S

Rotational constants (GHz): 0.449, 0.140, 0.118

50
CC(C)(C)[C@@H]1CCC[C@H](COc2ccncn2)[C@H](S(N)(=O)=O)C1 C16H27N3O3S
C -2.56 0.09 3.36
H 0.80 -3.03 -4.91
C -0.22 0.28 -1.82
C -0.21 0.14 2.41
H 0.08 -0.71 3.04
C -1.62 2.27 2.60
O -1.80 -2.27 -1.01
N 0.60 -1.25 -3.90
H 0.19 2.08 0.49
N 1.42 -1.50 -6.13
C 1.57 -0.16 -6.18
N 0.37 -3.26 -1.59
H -1.34 0.27 0.56
H -1.50 1.69 5.24
H 1.47 -0.94 -1.48
H 1.05 -1.56 0.84
H -2.35 -0.91 3.72
C -0.80 -0.47 1.14
C -1.27 0.92 3.23
H 1.94 0.31 2.23
H 2.05 1.43 -1.16
C 0.83 -0.30 -0.88
H 0.16 1.75 4.66
H -0.54 0.20 5.15
H -0.74 1.12 -1.37
H -0.75 2.93 2.57
C 0.23 -1.17 0.23
C 1.07 0.96 2.14
H 2.66 0.34 0.06
O -0.54 -3.61 0.67
O 0.41 0.87 -2.98
C 1.16 1.68 0.79
H 1.37 1.74 -5.19
H -0.94 -0.46 -2.14
H -1.55 -1.21 1.44
H 1.18 1.70 2.94
H 0.44 -2.64 -2.39
C 0.75 0.06 -3.99
H -3.08 0.01 2.41
H 1.97 0.24 -7.11
C -0.75 1.15 4.65
C 1.26 0.67 -5.14
H -2.00 2.15 1.59
C 1.74 0.80 -0.32
H 1.24 -3.65 -1.26
C 0.94 -1.96 -4.99
H -2.39 2.76 3.19
S -0.56 -2.66 -0.39
H -3.24 0.57 4.06
H 1.81 2.54 0.90